**Effects of one substituent, calculated (gas phase, 298.15 K, machine-learned potential, ±0.6 kcal/mol)**

Bond dissociation enthalpy:

substituent    molecule                            product                                     bond dissociation enthalpy (kcal/mol)
dimethylamino  CN(C)COC(=O)c1cccc(N(C)C)c1         CN(C)COC(=O)c1cc[c]c(N(C)C)c1 + [H]         111.3
tert-butyl     CN(C)COC(=O)c1cccc(C(C)(C)C)c1      CN(C)COC(=O)c1cc[c]c(C(C)(C)C)c1 + [H]      111.4
carbamoyl      CN(C)COC(=O)c1cccc(C(N)=O)c1        CN(C)COC(=O)c1cc[c]c(C(N)=O)c1 + [H]        111.5
acetyl         CC(=O)c1cccc(C(=O)OCN(C)C)c1        CC(=O)c1[c]ccc(C(=O)OCN(C)C)c1 + [H]        112.2
ethyl          CCc1cccc(C(=O)OCN(C)C)c1            CCc1[c]ccc(C(=O)OCN(C)C)c1 + [H]            112.6
vinyl          C=Cc1cccc(C(=O)OCN(C)C)c1           C=Cc1[c]ccc(C(=O)OCN(C)C)c1 + [H]           113.0
acetoxy        CC(=O)Oc1cccc(C(=O)OCN(C)C)c1       CC(=O)Oc1[c]ccc(C(=O)OCN(C)C)c1 + [H]       113.8
formyl         CN(C)COC(=O)c1cccc(C=O)c1           CN(C)COC(=O)c1cc[c]c(C=O)c1 + [H]           113.8
hydroxy        CN(C)COC(=O)c1cccc(O)c1             CN(C)COC(=O)c1cc[c]c(O)c1 + [H]             113.9
carboxy        CN(C)COC(=O)c1cccc(C(=O)O)c1        CN(C)COC(=O)c1cc[c]c(C(=O)O)c1 + [H]        114.0
bromo          CN(C)COC(=O)c1cccc(Br)c1            CN(C)COC(=O)c1cc[c]c(Br)c1 + [H]            114.1
nitro          CN(C)COC(=O)c1cccc([N+](=O)[O-])c1  CN(C)COC(=O)c1cc[c]c([N+](=O)[O-])c1 + [H]  115.7

substituent     molecule                          product                                   bond dissociation enthalpy (kcal/mol)
trimethylsilyl  C[Si](C)(C)C(c1ccccc1)S(C)(=O)=O  C[Si](C)(C)C(c1[c]cccc1)S(C)(=O)=O + [H]  112.7
H               CS(=O)(=O)Cc1ccccc1               CS(=O)(=O)Cc1[c]cccc1 + [H]               112.8
benzyl          CS(=O)(=O)C(Cc1ccccc1)c1ccccc1    CS(=O)(=O)C(Cc1ccccc1)c1[c]cccc1 + [H]    112.9
2-hydroxyethyl  CS(=O)(=O)C(CCO)c1ccccc1          CS(=O)(=O)C(CCO)c1[c]cccc1 + [H]          113.1
acetamido       CC(=O)NC(c1ccccc1)S(C)(=O)=O      CC(=O)NC(c1[c]cccc1)S(C)(=O)=O + [H]      113.4
carboxymethyl   CS(=O)(=O)C(CC(=O)O)c1ccccc1      CS(=O)(=O)C(CC(=O)O)c1[c]cccc1 + [H]      113.5
mercapto        CS(=O)(=O)C(S)c1ccccc1            CS(=O)(=O)C(S)c1[c]cccc1 + [H]            113.6

Imine formation with methylamine with CN:

substituent     molecule           product                 reaction enthalpy (kcal/mol)
dihydroxyboryl  CCCC(=O)B(O)O      CCCC(=NC)B(O)O + O      -5.9
carboxy         CCCC(=O)C(=O)O     CCCC(=NC)C(=O)O + O     -5.5
H               CCCC=O             CCCC=NC + O             -4.3
carbamoyl       CCCC(=O)C(N)=O     CCCC(=NC)C(N)=O + O     -3.4
carboxymethyl   CCCC(=O)CC(=O)O    CCCC(CC(=O)O)=NC + O    -2.6
vinyl           C=CC(=O)CCC        C=CC(CCC)=NC + O        -0.9
benzyl          CCCC(=O)Cc1ccccc1  CCCC(Cc1ccccc1)=NC + O  0.0
aminomethyl     CCCC(=O)CN         CCCC(CN)=NC + O         0.5
phenyl          CCCC(=O)c1ccccc1   CCCC(=NC)c1ccccc1 + O   0.8
isopropyl       CCCC(=O)C(C)C      CCCC(=NC)C(C)C + O      1.2